# Geometry and vibrations of C#CCC[C@@](N)(O)C(C)(C)C, C9H17NO (computed, isolated molecules, Å, at the energy minimum)

28
C#CCC[C@@](N)(O)C(C)(C)C C9H17NO
C 0.449 2.468 -0.822
H 1.337 1.270 0.731
H -0.362 1.671 0.967
H 0.378 -1.847 2.639
C 1.376 2.200 -1.923
C -0.003 -0.036 -0.303
H -2.048 -1.268 2.239
H 0.130 -2.753 -0.320
C 0.677 -1.128 1.875
H 0.873 -0.181 2.378
H -1.324 -0.806 -1.624
O 1.155 -0.650 -0.881
C -0.440 -0.998 0.839
C 0.374 1.355 0.231
H -0.905 -3.086 1.074
C -1.711 -0.508 1.532
H 1.600 -1.474 1.415
H -0.775 0.652 -2.051
H -2.507 -0.325 0.814
C 2.133 1.953 -2.829
H -1.607 -2.397 -0.375
H -1.544 0.408 2.099
H 1.524 -0.034 -1.522
H -0.544 2.655 -1.232
H 2.807 1.750 -3.625
H 0.759 3.391 -0.330
C -0.717 -2.389 0.257
N -1.086 0.106 -1.256

Vibrational wavenumbers, cm⁻¹: 44, 58, 109, 170, 208, 218, 248, 261, 297, 304, 322, 343, 362, 367, 382, 403, 423, 425, 503, 510, 517, 588, 646, 660, 708, 814, 843, 887, 922, 939, 953, 956, 965, 983, 1040, 1045, 1062, 1110, 1174, 1231, 1245, 1253, 1269, 1283, 1301, 1362, 1371, 1398, 1401, 1425, 1449, 1480, 1491, 1494, 1499, 1501, 1512, 1518, 1534, 1676, 2167, 3034, 3036, 3040, 3054, 3074, 3094, 3098, 3101, 3108, 3130, 3133, 3134, 3139, 3458, 3505, 3583, 3784
Zero-point energy: 653 kJ/mol
Entropy at 298.15 K (vibrations below 60 cm^-1 counted as 60): 460.0 J/(mol K)
Rotational constants (GHz): 2.011, 0.701, 0.670